## Tautomers, calculated (gas phase, 298.15 K, ±0.014 to 0.03 eV)

| tautomer A | tautomer B | ΔH (A to B) (eV) | ΔG (A to B) (eV) |
| --- | --- | --- | --- |
| C[Si](C)(C)C=NOC(O)=CB(O)O | C[Si](C)(C)C=NOC(=O)CB(O)O | -0.691 | -0.711 |
| COC(=O)C=C(O)Oc1ccccc1 | COC(=O)CC(=O)Oc1ccccc1 | -0.372 | -0.416 |
| COC(O)=CC(=O)Oc1ccccc1 | COC(=O)CC(=O)Oc1ccccc1 | -0.387 | -0.424 |
| OC(O)=CCCBr | O=C(O)CCCBr | -1.071 | -1.077 |
| N#Cc1ccc2c(c1)NCC2=O | N#Cc1ccc2c(O)c[nH]c2c1 | 0.052 | 0.037 |
| N#Cc1ccc2c(c1)=NCC=2O | N#Cc1ccc2c(O)c[nH]c2c1 | -0.996 | -1.009 |
| C=C(O)NC(C)CCNC(C)=O | CC(=O)NCCC(C)NC(C)=O | -1.278 | -1.303 |
| CC(=O)NCCC(C)N=C(C)O | CC(=O)NCCC(C)NC(C)=O | -0.594 | -0.640 |
| CC(=O)NC(C)CCN=C(C)O | CC(=O)NCCC(C)NC(C)=O | -0.734 | -0.780 |
| C=C(O)NCCC(C)N=C(C)O | CC(=O)NCCC(C)NC(C)=O | -1.779 | -1.805 |
| N=C(O)c1cccc(CCCc2ccccc2)c1 | NC(=O)c1cccc(CCCc2ccccc2)c1 | -0.540 | -0.539 |